# Conformers of CC(=O)NC/C=C/P(C)(C)=O (computed, gas phase, atoms numbered as in the SMILES, hydrogens last, ±0.1 kcal/mol)

conformer	shape	relative energy (kcal/mol)
1	C1-C2-N4-C5 179°; C2-N4-C5-C6 -89°; N4-C5-C6-C7 7°; C6-C7-P8-C9 130°	0.00
2	C1-C2-N4-C5 -178°; C2-N4-C5-C6 -91°; N4-C5-C6-C7 7°; C6-C7-P8-C9 -122°	0.01
3	C1-C2-N4-C5 -174°; C2-N4-C5-C6 79°; N4-C5-C6-C7 -105°; C6-C7-P8-C9 -123°	0.37
4	C1-C2-N4-C5 -176°; C2-N4-C5-C6 119°; N4-C5-C6-C7 125°; C6-C7-P8-C9 -122°	0.87
5	C1-C2-N4-C5 -17°; C2-N4-C5-C6 -78°; N4-C5-C6-C7 2°; C6-C7-P8-C9 125°	1.35